Dissociation curves, computed (gas phase, molecules kept rigid in the shapes that they have in contact, zero with the same shapes far apart, ±0.1 kcal/mol)

C/C(O)=C/C#N and C=O, H···O:

| distance (Å) | energy (kcal/mol) |
| --- | --- |
| 1.43 | -3.0 |
| 1.63 | -8.7 |
| 1.83 | -9.9 |
| 2.03 | -9.2 |
| 2.23 | -8.0 |
| 2.53 | -6.0 |
| 2.83 | -4.4 |
| 3.33 | -2.6 |
| 3.83 | -1.6 |
| 4.83 | -0.6 |
| 5.83 | -0.3 |
| 7.83 | -0.1 |

CC=O and c1ccc2ccccc2c1, C···C:

| distance (Å) | energy (kcal/mol) |
| --- | --- |
| 2.81 | -2.4 |
| 3.01 | -4.4 |
| 3.21 | -4.9 |
| 3.41 | -4.6 |
| 3.61 | -4.1 |
| 3.91 | -3.2 |
| 4.21 | -2.4 |
| 4.71 | -1.5 |
| 5.21 | -1.0 |
| 6.21 | -0.4 |
| 7.21 | -0.2 |
| 9.21 | -0.1 |

C=O and CNC(C)=O, C···O:

| distance (Å) | energy (kcal/mol) |
| --- | --- |
| 2.32 | -2.9 |
| 2.52 | -5.2 |
| 2.72 | -5.8 |
| 2.92 | -5.5 |
| 3.12 | -4.9 |
| 3.42 | -3.9 |
| 3.72 | -3.0 |
| 4.22 | -2.0 |
| 4.72 | -1.4 |
| 5.72 | -0.7 |
| 6.72 | -0.4 |
| 8.72 | -0.2 |

CCl and C1CCCC1, Cl···C:

| distance (Å) | energy (kcal/mol) |
| --- | --- |
| 3.44 | -0.9 |
| 3.64 | -1.9 |
| 3.84 | -2.2 |
| 4.04 | -2.1 |
| 4.24 | -1.8 |
| 4.54 | -1.4 |
| 4.84 | -1.0 |
| 5.34 | -0.6 |
| 5.84 | -0.3 |
| 6.84 | -0.1 |
| 7.84 | -0.1 |
| 9.84 | 0.0 |

C#N and O=c1cccc[nH]1, C···O:

| distance (Å) | energy (kcal/mol) |
| --- | --- |
| 2.47 | -4.7 |
| 2.67 | -7.3 |
| 2.87 | -7.9 |
| 3.07 | -7.6 |
| 3.27 | -6.8 |
| 3.57 | -5.5 |
| 3.87 | -4.3 |
| 4.37 | -2.9 |
| 4.87 | -2.0 |
| 5.87 | -1.0 |
| 6.87 | -0.6 |
| 8.87 | -0.2 |

CN(C)/C=C/S and C1CO1, S···C:

| distance (Å) | energy (kcal/mol) |
| --- | --- |
| 3.22 | -2.6 |
| 3.42 | -4.6 |
| 3.62 | -5.1 |
| 3.82 | -4.8 |
| 4.02 | -4.3 |
| 4.32 | -3.4 |
| 4.62 | -2.6 |
| 5.12 | -1.6 |
| 5.62 | -1.0 |
| 6.62 | -0.4 |
| 7.62 | -0.2 |
| 9.62 | -0.1 |